Conformers of CN(/C=C/C(N)=O)Cc1ccc(F)cc1 (computed, isolated molecules, atoms numbered as in the SMILES, hydrogens last, ±0.1 kcal/mol)

| conformer | shape | energy above the lowest (kcal/mol) |
| --- | --- | --- |
| 1 | C1-N2-C3-C4 7°; C3-C4-C5-N6 -179°; C4-C5-N6-H21 170°; C1-N2-C8-C9 63°; N2-C8-C9-C10 -120° | 0.00 |
| 2 | C1-N2-C3-C4 6°; C3-C4-C5-N6 180°; C4-C5-N6-H21 170°; C1-N2-C8-C9 62°; N2-C8-C9-C10 63° | 0.01 |
| 3 | C1-N2-C3-C4 167°; C3-C4-C5-N6 180°; C4-C5-N6-H21 -169°; C1-N2-C8-C9 -75°; N2-C8-C9-C10 151° | 0.93 |
| 4 | C1-N2-C3-C4 -168°; C3-C4-C5-N6 180°; C4-C5-N6-H21 169°; C1-N2-C8-C9 81°; N2-C8-C9-C10 19° | 0.94 |
| 5 | C1-N2-C3-C4 -9°; C3-C4-C5-N6 -180°; C4-C5-N6-H21 -170°; C1-N2-C8-C9 163°; N2-C8-C9-C10 121° | 1.77 |